**Reaction enthalpies from bond strengths, computed (isolated molecules, 298.15 K, bond dissociation enthalpies in kJ/mol, ±2 kJ/mol)**

COCC=CCOOC + [H][H] (hydrogen) → C (methane) + COCC=CCOO: ΔH -86 kJ/mol
  broken: C-O in COCC=CCOOC 281, H-H in [H][H] (hydrogen) 435
  formed: C-H in C (methane) 438, O-H in COCC=CCOO 364

CSCC=CCBr + N (ammonia) → CSCC=CCN + Br (hydrogen bromide): ΔH 25 kJ/mol
  broken: C-Br in CSCC=CCBr 237, N-H in N (ammonia) 449
  formed: C-N in CSCC=CCN 296, Br-H in Br (hydrogen bromide) 365

CSCC=CCC(=O)O + O (water) → OO (hydrogen peroxide) + CSCC=CCC=O: ΔH 369 kJ/mol
  broken: O-C in CSCC=CCC(=O)O 457, O-H in O (water) 496
  formed: O-O in OO (hydrogen peroxide) 210, C-H in CSCC=CCC=O 374

CSCC=CCC(C)=O + BrBr (bromine) → CC(=O)CC=CBr + CSCBr: ΔH -13 kJ/mol
  broken: C-C in CSCC=CCC(C)=O 398, Br-Br in BrBr (bromine) 192
  formed: C-Br in CC(=O)CC=CBr 341, C-Br in CSCBr 262

CSCC=CCC1CC1 + N (ammonia) → CSCC=CN + CC1CC1 (methylcyclopropane): ΔH 20 kJ/mol
  broken: C-C in CSCC=CCC1CC1 413, N-H in N (ammonia) 449
  formed: C-N in CSCC=CN 430, C-H in CC1CC1 (methylcyclopropane) 412

CSCC=CCCl + [H][H] (hydrogen) → C=CCCl + CSC (dimethyl sulfide): ΔH -24 kJ/mol
  broken: C-C in CSCC=CCCl 399, H-H in [H][H] (hydrogen) 435
  formed: C-H in C=CCCl 467, C-H in CSC (dimethyl sulfide) 391

CSCC=CCOO + F (hydrogen fluoride) → OOCC=CF + CSC (dimethyl sulfide): ΔH 57 kJ/mol
  broken: C-C in CSCC=CCOO 398, F-H in F (hydrogen fluoride) 570
  formed: C-F in OOCC=CF 520, C-H in CSC (dimethyl sulfide) 391